Reaction thermochemistry (calculated, isolated molecules, 298.15 K, ±0.7 kcal/mol)

reaction                                                                                  type                                              ΔH (kcal/mol)  Gibbs energy of reaction (kcal/mol)
NC(=O)c1cc(Br)[nH]n1 + O -> N + O=C(O)c1cc(Br)[nH]n1                                      hydrolysis of the C(=O)-N bond                    4.5            5.1
NC(=O)c1cc(Br)[nH]n1 + Cl -> NC(=O)c1cc(Cl)[nH]n1 + Br                                    exchange of bromine for chlorine                  1.2            1.3
NC(=O)c1cc(Br)[nH]n1 + O[N+](=O)[O-] -> NC(=O)c1n[nH]c(Br)c1[N+](=O)[O-] + O              nitration of the aromatic ring with nitric acid   -17.8          -16.1
NC(=O)c1cc(Br)n[nH]1 + ClCl -> NC(=O)c1[nH]nc(Br)c1Cl + Cl                                chlorination of the aromatic ring                 -26.5          -25.3
NC(=O)c1cc(Br)n[nH]1 + O[N+](=O)[O-] -> NC(=O)c1[nH]nc(Br)c1[N+](=O)[O-] + O              nitration of the aromatic ring with nitric acid   -24.8          -22.0
NC(=O)c1cc(Br)n[nH]1 + O -> N + O=C(O)c1cc(Br)n[nH]1                                      hydrolysis of the C(=O)-N bond                    2.2            3.0
NC(=O)c1cc(Br)n[nH]1 + C -> Cc1cc(Br)n[nH]1 + NC=O                                        exchange of groups with methane                   8.5            6.0
NC(=O)c1cc(C(=O)O)[nH]n1 + CO -> COC(=O)c1cc(C(N)=O)n[nH]1 + O                            esterification with methanol                      -5.4           -4.3
NC(=O)c1cc(C(=O)O)[nH]n1 + O[N+](=O)[O-] -> NC(=O)c1n[nH]c(C(=O)O)c1[N+](=O)[O-] + O      nitration of the aromatic ring with nitric acid   -18.3          -15.8
NC(=O)c1cc(C(=O)O)[nH]n1 -> NC(=O)c1cc[nH]n1 + O=C=O                                      loss of carbon dioxide                            -4.3           -15.0
NC(=O)c1cc(C(F)(F)F)n[nH]1 + O[N+](=O)[O-] -> NC(=O)c1[nH]nc(C(F)(F)F)c1[N+](=O)[O-] + O  nitration of the aromatic ring with nitric acid   -23.2          -20.1
NC(=O)c1cc(C(F)(F)F)n[nH]1 + O -> N + O=C(O)c1cc(C(F)(F)F)n[nH]1                          hydrolysis of the C(=O)-N bond                    2.3            3.1
NC(=O)c1cc(C(F)(F)F)n[nH]1 + C -> Cc1cc(C(N)=O)[nH]n1 + FC(F)F                            exchange of groups with methane                   1.8            -0.7
NC(=O)c1cc(C(F)(F)F)n[nH]1 + C -> Cc1cc(C(F)(F)F)n[nH]1 + NC=O                            exchange of groups with methane                   8.3            5.7
NC(=O)c1cc(C(N)=O)[nH]n1 + C -> Cc1cc(C(N)=O)[nH]n1 + NC=O                                exchange of groups with methane                   10.1           7.1
NC(=O)c1cc(C(N)=O)[nH]n1 + O -> N + NC(=O)c1cc(C(=O)O)[nH]n1                              hydrolysis of the C(=O)-N bond                    2.7            3.4
NC(=O)c1cc(C(N)=O)[nH]n1 + ClCl -> NC(=O)c1n[nH]c(C(N)=O)c1Cl + Cl                        chlorination of the aromatic ring                 -24.8          -23.5
NC(=O)c1cc(C(N)=O)[nH]n1 + O[N+](=O)[O-] -> NC(=O)c1n[nH]c(C(N)=O)c1[N+](=O)[O-] + O      nitration of the aromatic ring with nitric acid   -21.3          -18.4
NC(=O)c1cc(C2CC2)n[nH]1 + ClCl -> NC(=O)c1cc(C2CC2Cl)n[nH]1 + Cl                          chlorination of a saturated carbon                -28.5          -27.9
NC(=O)c1cc(C2CC2)n[nH]1 + ClCl -> NC(=O)c1cc(C2(Cl)CC2)n[nH]1 + Cl                        chlorination of a saturated carbon                -28.9          -28.1
NC(=O)c1cc(C2CC2)n[nH]1 + [H][H] -> CCCc1cc(C(N)=O)[nH]n1                                 opening of the three-membered ring with hydrogen  -35.5          -28.4
NC(=O)c1cc(C2CC2)n[nH]1 + O -> N + O=C(O)c1cc(C2CC2)n[nH]1                                hydrolysis of the C(=O)-N bond                    1.7            2.5
NC(=O)c1cc(CO)[nH]n1 + ClCl -> NC(=O)c1n[nH]c(CO)c1Cl + Cl                                chlorination of the aromatic ring                 -24.1          -23.9
NC(=O)c1cc(CO)[nH]n1 -> NC(=O)c1cc(C=O)[nH]n1 + [H][H]                                    loss of hydrogen from the alcohol                 15.0           6.8
NC(=O)c1cc(CO)[nH]n1 + O[N+](=O)[O-] -> NC(=O)c1n[nH]c(CO)c1[N+](=O)[O-] + O              nitration of the aromatic ring with nitric acid   -22.7          -20.8
NC(=O)c1cc(CO)[nH]n1 + C -> CO + Cc1cc(C(N)=O)n[nH]1                                      exchange of groups with methane                   4.4            1.9
NC(=O)c1cc(CO)n[nH]1 + O -> N + O=C(O)c1cc(CO)n[nH]1                                      hydrolysis of the C(=O)-N bond                    2.1            3.1
NC(=O)c1cc(CO)n[nH]1 + O[N+](=O)[O-] -> NC(=O)c1[nH]nc(CO)c1[N+](=O)[O-] + O              nitration of the aromatic ring with nitric acid   -29.6          -25.9
NC(=O)c1cc(CO)n[nH]1 + ClCl -> NC(=O)c1cc(C(O)Cl)n[nH]1 + Cl                              chlorination of a saturated carbon                -33.1          -31.7
NC(=O)c1cc(CO)n[nH]1 + C -> Cc1cc(CO)n[nH]1 + NC=O                                        exchange of groups with methane                   8.9            6.5